Calculated conformers (isolated molecules, atoms numbered as in the SMILES, hydrogens last, from a machine-learned potential, ±0.004 eV)

CO[C@H]1CC[C@@H]2CCCN[C@](OC)([C@@H](O)[C@H]3CCCN3)[C@@H]2CNC1

conformer,shape,relative energy (eV)
1,C1-O2-C3-C4 79°; N10-C11-O12-C13 -65°; N10-C11-C14-O15 167°; C11-C14-O15-H45 167°; C11-C14-C16-C17 74°; hydrogen bond O15-H···N20 2.02 Å,0.000
2,C1-O2-C3-C4 -58°; N10-C11-O12-C13 180°; N10-C11-C14-O15 -45°; C11-C14-O15-H45 101°; C11-C14-C16-C17 166°; hydrogen bond O15-H···N20 1.97 Å,0.036
3,C1-O2-C3-C4 79°; N10-C11-O12-C13 -53°; N10-C11-C14-O15 48°; C11-C14-O15-H45 -31°; C11-C14-C16-C17 -30°; hydrogen bond O15-H···N10 2.02 Å,0.054
4,C1-O2-C3-C4 -69°; N10-C11-O12-C13 -56°; N10-C11-C14-O15 38°; C11-C14-O15-H45 -22°; C11-C14-C16-C17 68°; hydrogen bond O15-H···N10 1.96 Å,0.057
5,C1-O2-C3-C4 162°; N10-C11-O12-C13 -51°; N10-C11-C14-O15 174°; C11-C14-O15-H45 -40°; C11-C14-C16-C17 159°; hydrogen bond O15-H···O12 2.22 Å; hydrogen bond N23-H···N20 2.10 Å,0.079

CO[C@H]1CC[C@H]2CCSNC[C@]21[C@@H](C)c1ncco1

conformer,shape,relative energy (eV)
1,C1-O2-C3-C4 75°; C11-C12-C13-C14 69°; C12-C13-C15-N16 -69°; hydrogen bond N10-H···O2 2.24 Å,0.000
2,C1-O2-C3-C4 71°; C11-C12-C13-C14 57°; C12-C13-C15-N16 -87°,0.022
3,C1-O2-C3-C4 73°; C11-C12-C13-C14 71°; C12-C13-C15-N16 112°; hydrogen bond N10-H···O2 2.23 Å,0.042
4,C1-O2-C3-C4 143°; C11-C12-C13-C14 63°; C12-C13-C15-N16 -69°; hydrogen bond N10-H···O2 2.12 Å,0.119
5,C1-O2-C3-C4 69°; C11-C12-C13-C14 180°; C12-C13-C15-N16 -74°,0.121

CO[C@H]1CC[C@H]2CCSNC[C@@]21[C@H](C)c1ncco1

conformer,shape,relative energy (eV)
1,C1-O2-C3-C4 65°; C11-C12-C13-C14 -43°; C12-C13-C15-N16 -86°,0.000
2,C1-O2-C3-C4 65°; C11-C12-C13-C14 -42°; C12-C13-C15-N16 -87°,0.016
3,C1-O2-C3-C4 71°; C11-C12-C13-C14 -172°; C12-C13-C15-N16 -82°; hydrogen bond N10-H···N16 2.13 Å,0.050

CO[C@H]1CC[C@H]2CCSNC[C@@]21[C@@H](C)c1ncco1

conformer,shape,relative energy (eV)
1,C1-O2-C3-C4 71°; C11-C12-C13-C14 -172°; C12-C13-C15-N16 74°; hydrogen bond N10-H···N16 2.28 Å,0.000
2,C1-O2-C3-C4 69°; C11-C12-C13-C14 -36°; C12-C13-C15-N16 -75°,0.069
3,C1-O2-C3-C4 87°; C11-C12-C13-C14 -176°; C12-C13-C15-N16 102°,0.099
4,C1-O2-C3-C4 145°; C11-C12-C13-C14 -38°; C12-C13-C15-N16 -73°,0.120

CO[C@H]1CC[C@H]2CNO[C@@H]2C[C@H]1/N=C\c1cncs1

conformer,shape,relative energy (eV)
1,C1-O2-C3-C4 158°; C11-C12-N13-C14 -98°; N13-C14-C15-C16 28°,0.000
2,C1-O2-C3-C4 166°; C11-C12-N13-C14 -92°; N13-C14-C15-C16 -174°,0.016
3,C1-O2-C3-C4 67°; C11-C12-N13-C14 -122°; N13-C14-C15-C16 -42°,0.031

CO[C@H]1CC[C@H]2CO[C@H](C=O)[C@H](/C(=N/O)[N+](=O)[O-])[C@@H]2CCO1

conformer,shape,relative energy (eV)
1,C1-O2-C3-C4 174°; O8-C9-C10-O11 -9°; C9-C12-C13-N14 -9°; C13-N14-O15-H37 -179°; C12-C13-N16-O17 -72°,0.000
2,C1-O2-C3-C4 -65°; O8-C9-C10-O11 -142°; C9-C12-C13-N14 -66°; C13-N14-O15-H37 -8°; C12-C13-N16-O17 -161°; C5 on C6 equatorial; C10 on C9 equatorial; C13 on C12 axial; C20 on C19 equatorial; hydrogen bond O15-H···O17 1.69 Å,0.019
3,C1-O2-C3-C4 173°; O8-C9-C10-O11 17°; C9-C12-C13-N14 125°; C13-N14-O15-H37 179°; C12-C13-N16-O17 93°; C5 on C6 equatorial; C10 on C9 equatorial; C13 on C12 axial; C20 on C19 equatorial,0.029
4,C1-O2-C3-C4 173°; O8-C9-C10-O11 -144°; C9-C12-C13-N14 6°; C13-N14-O15-H37 177°; C12-C13-N16-O17 113°,0.051
5,C1-O2-C3-C4 171°; O8-C9-C10-O11 -6°; C9-C12-C13-N14 -84°; C13-N14-O15-H37 -179°; C12-C13-N16-O17 -78°,0.131